Heats of reaction, computed (gas phase, 298.15 K, ±0.6 kcal/mol)

reaction	ΔH (kcal/mol)
CP(C)C=CC=N + Cl (hydrogen chloride) = CP(C)C(Cl)CC=N	-11.7
CP(C)C=CC=N + Cl (hydrogen chloride) = CP(C)CC(Cl)C=N	-10.8
CP(C)C=CC=NCl + Br (hydrogen bromide) = CP(C)C(Br)CC=NCl	-12.4
CP(C)C=CC=NCl + C (methane) = C=CP(C)C + CC=NCl	8.3
CP(C)N=CC=CCCl + C (methane) = C=CC=NP(C)C + CCCl (chloroethane)	3.2
CP(C)N=CC=CCCl + Br (hydrogen bromide) = CP(C)N=CC(Br)CCCl	-14.9
CS(=O)(=O)C=CC=N[N+](=O)[O-] + ClCl (chlorine) = O=[N+]([O-])N=CC=CS(=O)(=O)CCl + Cl (hydrogen chloride)	-22.4
CS(=O)(=O)C=CC=N[N+](=O)[O-] + Cl (hydrogen chloride) = CS(=O)(=O)CC(Cl)C=N[N+](=O)[O-]	-12.4
CS(=O)(=O)N=CC=C[N+](=O)[O-] + 3 [H][H] (hydrogen) = CS(=O)(=O)N=CC=CN + 2 O (water)	-124.5
CS(=O)(=O)N=CC=C[N+](=O)[O-] + BrBr (bromine) = CS(=O)(=O)N=CC(Br)C(Br)[N+](=O)[O-]	-20.9
CS(=O)(=O)N=CC=Cc1cccs1 + C=CC=C (1,3-butadiene) = CS(=O)(=O)N=CC1CC=CCC1c1cccs1	-33.6
CS(=O)(=O)N=CC=Cc1cccs1 + Br (hydrogen bromide) = CS(=O)(=O)N=CC(Br)Cc1cccs1	-7.6
CS(=O)C=CC=Nc1ccc(N)cc1 + C (methane) = C=Nc1ccc(N)cc1 + CC=CS(C)=O	10.2
CS(=O)C=CC=Nc1ccc(N)cc1 + [H][H] (hydrogen) = CS(=O)C=CCNc1ccc(N)cc1	-19.0
CSN=CC=CC1CO1 + ClCl (chlorine) = ClCSN=CC=CC1CO1 + Cl (hydrogen chloride)	-26.3
CSN=CC=CC1CO1 + O (water) = CSN=CCC(O)C1CO1	-6.7